Geometry and vibrations (computed, gas phase, Å, at the energy minimum)

N#CC[C@H]1C[C@H]1/C=C\Cc1ccccc1, C14H15N:

Vibrational wavenumbers, cm⁻¹: 33, 41, 56, 78, 80, 123, 163, 184, 254, 314, 331, 362, 376, 399, 410, 482, 495, 534, 566, 628, 667, 710, 742, 757, 807, 832, 841, 861, 881, 889, 916, 935, 955, 978, 986, 988, 1006, 1019, 1024, 1048, 1050, 1070, 1099, 1125, 1144, 1162, 1173, 1199, 1215, 1225, 1233, 1262, 1268, 1322, 1329, 1337, 1353, 1364, 1426, 1447, 1467, 1486, 1492, 1503, 1532, 1631, 1651, 1690, 2294, 3044, 3060, 3089, 3107, 3136, 3145, 3150, 3169, 3172, 3173, 3174, 3188, 3196, 3209, 3233
Zero-point energy: 158.0 kcal/mol
Entropy at 298.15 K (vibrations below 60 cm^-1 counted as 60): 494.1 J/(mol K)
Rotational constants (GHz): 0.720, 0.554, 0.379

30
N#CC[C@H]1C[C@H]1/C=C\Cc1ccccc1
N -2.33 0.38 -3.71
C -1.74 0.51 -2.72
C -0.98 0.67 -1.48
C 0.51 0.59 -1.74
C 1.27 1.80 -2.19
C 1.47 1.28 -0.78
C 0.95 2.06 0.37
C 0.88 1.59 1.62
C 1.27 0.19 2.01
C 0.25 -0.83 1.55
C 0.60 -1.83 0.64
C -0.35 -2.73 0.18
C -1.67 -2.65 0.62
C -2.02 -1.66 1.53
C -1.07 -0.76 1.99
H -1.24 1.63 -1.04
H -1.29 -0.10 -0.78
H 0.84 -0.36 -2.12
H 0.72 2.72 -2.29
H 2.07 1.67 -2.90
H 2.38 0.73 -0.60
H 0.62 3.08 0.17
H 0.50 2.25 2.39
H 1.37 0.14 3.10
H 2.24 -0.07 1.59
H 1.62 -1.89 0.29
H -0.06 -3.50 -0.53
H -2.41 -3.35 0.25
H -3.04 -1.59 1.88
H -1.36 0.01 2.69

N#CC[C@H]1C[C@@H]1/C=C/Cc1ccccc1, C14H15N:

Vibrational wavenumbers, cm⁻¹: 16, 23, 37, 60, 85, 114, 171, 176, 255, 277, 322, 346, 356, 368, 410, 411, 489, 536, 585, 611, 630, 711, 761, 785, 796, 854, 859, 877, 898, 910, 925, 935, 952, 980, 988, 993, 1005, 1019, 1050, 1068, 1087, 1094, 1101, 1114, 1132, 1171, 1172, 1198, 1199, 1226, 1226, 1265, 1293, 1318, 1328, 1338, 1354, 1366, 1372, 1444, 1475, 1482, 1490, 1509, 1532, 1633, 1653, 1718, 2296, 3034, 3054, 3080, 3100, 3127, 3137, 3148, 3152, 3169, 3170, 3171, 3186, 3195, 3207, 3241
Zero-point energy: 157.8 kcal/mol
Entropy at 298.15 K (vibrations below 60 cm^-1 counted as 60): 503.5 J/(mol K)
Rotational constants (GHz): 1.140, 0.232, 0.205

30
N#CC[C@H]1C[C@@H]1/C=C/Cc1ccccc1
N 2.68 3.72 -3.65
C 2.89 3.24 -2.61
C 3.14 2.62 -1.31
C 2.12 1.55 -1.00
C 2.31 0.17 -1.57
C 2.51 0.40 -0.10
C 1.55 -0.10 0.91
C 0.67 -1.08 0.72
C -0.34 -1.52 1.73
C -1.75 -1.31 1.23
C -2.21 -0.02 0.94
C -3.50 0.18 0.46
C -4.35 -0.90 0.25
C -3.90 -2.18 0.54
C -2.61 -2.39 1.02
H 3.13 3.40 -0.55
H 4.14 2.18 -1.33
H 1.10 1.89 -0.91
H 1.42 -0.36 -1.88
H 3.18 -0.00 -2.18
H 3.55 0.43 0.23
H 1.56 0.41 1.87
H 0.65 -1.60 -0.24
H -0.21 -2.58 1.96
H -0.19 -0.97 2.66
H -1.54 0.82 1.09
H -3.83 1.19 0.24
H -5.35 -0.74 -0.13
H -4.56 -3.03 0.38
H -2.27 -3.39 1.24